Computed positions (Å), molecules relaxed and distorted. Atoms in the order of the SMILES, hydrogens last

# C=C(C)[C@@H]1CCC=C[C@@H]1CO

Relaxed:
27
positions
C -2.381 0.289 0.730
C -1.164 -0.045 1.171
C -0.982 -0.870 2.413
C 0.109 0.371 0.473
C -0.049 1.547 -0.486
C 1.316 2.076 -0.908
C 2.242 0.964 -1.300
C 2.008 -0.316 -1.006
C 0.807 -0.807 -0.246
C -0.102 -1.595 -1.196
O -0.989 -2.480 -0.536
H -3.268 -0.026 1.263
H -2.526 0.890 -0.156
H -1.939 -1.126 2.862
H -0.449 -1.795 2.191
H -0.390 -0.321 3.148
H 0.802 0.691 1.260
H -0.602 1.234 -1.374
H -0.631 2.338 -0.012
H 1.209 2.776 -1.739
H 1.763 2.648 -0.088
H 3.143 1.227 -1.841
H 2.710 -1.073 -1.338
H 1.149 -1.525 0.505
H 0.520 -2.222 -1.836
H -0.648 -0.907 -1.848
H -1.659 -1.941 -0.108

1.692 eV higher:
27
positions
C -2.426 0.323 0.651
C -1.210 -0.085 1.058
C -0.956 -0.868 2.392
C 0.163 0.345 0.451
C -0.016 1.539 -0.463
C 1.314 1.997 -0.921
C 2.203 1.021 -1.278
C 2.001 -0.332 -0.967
C 0.850 -0.875 -0.282
C -0.157 -1.633 -1.165
O -0.987 -2.507 -0.555
H -3.276 0.011 1.266
H -2.530 0.880 -0.132
H -1.961 -1.118 2.812
H -0.461 -1.822 2.123
H -0.383 -0.356 3.095
H 0.838 0.679 1.232
H -0.672 1.213 -1.368
H -0.646 2.304 -0.019
H 1.201 2.789 -1.704
H 1.727 2.693 -0.070
H 3.091 1.268 -1.867
H 2.708 -1.104 -1.309
H 1.161 -1.540 0.486
H 0.507 -2.261 -1.816
H -0.701 -0.865 -1.858
H -1.623 -1.952 -0.152

# CC[C@@](O)(OC)OC(F)(F)F

0.343 eV higher:
20
positions
C 0.305 2.305 0.755
C 0.634 0.836 0.964
C -0.335 -0.071 0.234
O -1.579 0.035 0.792
O -0.480 0.182 -1.118
C 0.698 0.081 -1.907
O 0.168 -1.491 0.410
C -0.568 -2.478 0.358
F -1.479 -2.410 -0.621
F -1.235 -2.687 1.492
F 0.188 -3.546 0.135
H 0.348 2.573 -0.300
H 1.014 2.929 1.294
H -0.695 2.528 1.118
H 0.575 0.566 2.017
H 1.642 0.599 0.631
H -2.219 -0.220 0.119
H 0.378 0.230 -2.933
H 1.156 -0.900 -1.803
H 1.419 0.854 -1.641

Relaxed:
20
positions
C 0.305 2.305 0.755
C 0.634 0.836 0.964
C -0.335 -0.071 0.234
O -1.579 0.035 0.792
O -0.480 0.182 -1.118
C 0.698 0.081 -1.907
O 0.232 -1.406 0.414
C -0.568 -2.478 0.358
F -1.479 -2.410 -0.621
F -1.235 -2.687 1.492
F 0.188 -3.546 0.135
H 0.348 2.573 -0.300
H 1.014 2.929 1.294
H -0.695 2.528 1.118
H 0.575 0.566 2.017
H 1.642 0.599 0.631
H -2.219 -0.220 0.119
H 0.378 0.230 -2.933
H 1.156 -0.900 -1.803
H 1.419 0.854 -1.641

# O=C(O)C/C=C/C=C\C=C\Br

0.154 eV higher:
20
positions
O 1.060 3.495 1.397
C 1.940 2.682 1.309
O 3.060 2.732 2.058
C 1.973 1.511 0.360
C 0.667 1.293 -0.327
C 0.029 0.114 -0.346
C -1.235 -0.080 -1.028
C -1.946 -1.226 -1.079
C -1.573 -2.480 -0.455
C -2.352 -3.562 -0.539
Br -1.901 -5.197 0.264
H 2.973 3.510 2.624
H 2.846 1.747 -0.434
H 2.292 0.626 0.911
H 0.229 2.149 -0.825
H 0.473 -0.727 0.173
H -1.635 0.788 -1.539
H -2.880 -1.223 -1.626
H -0.645 -2.544 0.096
H -3.294 -3.585 -1.067

Relaxed:
20
positions
O 1.060 3.495 1.397
C 1.940 2.682 1.309
O 3.060 2.732 2.058
C 1.973 1.511 0.360
C 0.667 1.293 -0.327
C 0.029 0.114 -0.346
C -1.235 -0.080 -1.028
C -1.946 -1.226 -1.079
C -1.573 -2.480 -0.455
C -2.352 -3.562 -0.539
Br -1.901 -5.197 0.264
H 2.973 3.510 2.624
H 2.767 1.726 -0.362
H 2.292 0.626 0.911
H 0.229 2.149 -0.825
H 0.473 -0.727 0.173
H -1.635 0.788 -1.539
H -2.880 -1.223 -1.626
H -0.645 -2.544 0.096
H -3.294 -3.585 -1.067

# C=CCC[C@@H](O)[C@H](O)C(=O)OC

Relaxed:
26
positions
C -1.274 -2.523 -2.078
C -1.903 -2.188 -0.953
C -2.519 -0.849 -0.689
C -1.826 -0.108 0.455
C -0.396 0.279 0.111
O -0.336 1.125 -1.025
C 0.283 0.977 1.287
O -0.392 2.182 1.563
C 1.730 1.296 0.968
O 2.173 2.419 1.009
O 2.436 0.214 0.665
C 3.808 0.469 0.330
H -1.181 -1.819 -2.895
H -0.840 -3.503 -2.211
H -1.970 -2.917 -0.150
H -3.572 -0.980 -0.432
H -2.474 -0.240 -1.592
H -2.381 0.797 0.708
H -1.815 -0.736 1.350
H 0.178 -0.610 -0.148
H -0.708 1.970 -0.751
H 0.268 0.318 2.161
H 0.288 2.869 1.577
H 4.229 -0.497 0.080
H 3.863 1.145 -0.518
H 4.325 0.908 1.179

8.561 eV higher:
26
positions
C -1.317 -2.451 -1.990
C -1.829 -2.245 -0.923
C -2.388 -0.886 -0.707
C -1.823 -0.089 0.458
C -0.548 0.241 0.125
O -0.086 1.131 -1.179
C 0.300 1.061 1.548
O -0.393 2.203 1.513
C 1.735 1.276 0.936
O 2.072 2.500 1.084
O 2.456 0.213 0.654
C 3.955 0.592 0.264
H -1.078 -1.875 -3.023
H -0.880 -3.449 -2.074
H -1.852 -2.925 -0.215
H -3.536 -0.892 -0.375
H -2.394 -0.208 -1.705
H -2.406 0.681 0.699
H -1.770 -0.591 1.305
H 0.176 -0.697 -0.106
H -0.636 2.179 -0.819
H 0.171 0.282 2.154
H 0.405 2.761 1.570
H 4.236 -0.473 0.111
H 3.892 1.171 -0.389
H 4.214 0.887 1.217